Calculated geometry and vibrations (gas phase, Å, at the energy minimum)

OB(O)C1=CC1, C3H5BO2

11
OB(O)C1=CC1 C3H5BO2
H 0.6902 -0.1049 2.2824
C 0.8924 -1.3728 0.4555
C 0.1442 -0.7013 1.5588
H -0.7568 -1.1648 1.9470
C 0.2158 -0.3291 0.0784
H 1.5479 -2.1828 0.1969
B -0.2624 0.6761 -0.9920
H -0.2091 1.2231 -2.8419
O -1.0941 1.7086 -0.6698
H -1.3184 1.7119 0.2613
O 0.1503 0.5359 -2.2768

Harmonic vibrations (cm^-1): 52, 136, 194, 368, 458, 531, 592, 614, 655, 764, 898, 989, 1019, 1027, 1039, 1059, 1099, 1142, 1344, 1436, 1526, 1790, 3073, 3148, 3283, 3857, 3880
Zero-point energy: 215 kJ/mol
Entropy at 298.15 K (vibrations below 60 cm^-1 counted as 60): 334.9 J/(mol K)
Rotational constants (GHz): 7.271, 2.516, 1.893

COCC(O)(O)Cc1ccccc1, C10H14O3

27
COCC(O)(O)Cc1ccccc1 C10H14O3
O 2.5441 -0.6857 2.2510
H -4.4805 0.3680 -2.3408
O 0.2645 0.7925 1.2003
H -1.1842 -2.1375 -1.2376
O 0.3181 -1.5093 0.9576
C -0.7427 -0.0453 -1.3782
C 0.8765 -0.2944 0.5400
H -3.0081 2.3534 -2.1967
H 2.7459 -0.0822 4.1672
H 0.6857 -1.6745 1.8347
H 2.7462 0.7532 0.7701
C -2.9212 -1.0089 -1.8024
C -3.4406 0.2545 -2.0696
H -0.6309 2.0856 -1.5852
H 1.1261 -1.0934 -1.4214
C 0.6978 -0.1964 -0.9747
C 2.5723 0.3733 3.1966
H -3.5595 -1.8792 -1.8625
H 1.6331 0.9236 3.2065
H 2.8904 -0.9531 0.2798
H 1.2688 0.6657 -1.3223
C -1.5835 -1.1574 -1.4576
C -1.2740 1.2168 -1.6443
H -0.6742 0.7574 0.9862
H 3.3919 1.0597 2.9718
C -2.6142 1.3684 -1.9888
C 2.3523 -0.2547 0.9202

Harmonic vibrations (cm^-1): 37, 53, 66, 85, 127, 168, 213, 251, 292, 308, 355, 378, 413, 424, 451, 479, 490, 570, 579, 629, 681, 713, 772, 826, 840, 862, 916, 934, 937, 981, 990, 1007, 1019, 1041, 1052, 1088, 1121, 1151, 1173, 1183, 1189, 1201, 1229, 1234, 1260, 1318, 1330, 1346, 1354, 1367, 1389, 1472, 1476, 1481, 1489, 1495, 1500, 1526, 1533, 1632, 1654, 3022, 3039, 3054, 3104, 3105, 3111, 3148, 3173, 3183, 3192, 3200, 3209, 3755, 3784
Zero-point energy: 599 kJ/mol
Entropy at 298.15 K (vibrations below 60 cm^-1 counted as 60): 470.1 J/(mol K)
Rotational constants (GHz): 2.207, 0.393, 0.373

C=CO/N=C(\C[C@H](c1ccsn1)C(F)F)c1ccc[nH]1, C13H13F2N3OS

33
C=CO/N=C(\C[C@H](c1ccsn1)C(F)F)c1ccc[nH]1 C13H13F2N3OS
H 2.0714 -0.6463 1.9505
H 4.6837 0.8441 -1.1603
H -0.8288 2.4201 -0.0760
C -1.5426 -0.8412 -3.3124
N 2.6797 0.1279 -1.1573
C -1.4486 -0.2245 0.9719
H -0.7528 -0.4447 -3.9329
C -2.4147 -0.8066 1.9802
C 3.7802 0.1702 0.7668
H -1.9383 -1.1227 2.9062
H 0.6532 3.9830 1.4914
H -2.0387 0.1098 0.1182
F -3.0588 -1.8758 1.4387
H -1.0046 -2.1416 0.0938
C 2.4816 -0.3431 1.0031
C -0.7176 0.9441 1.5706
O -1.2038 -0.9876 -1.9943
H -3.5014 -1.5699 -3.0687
N 0.1236 -0.5860 -1.7832
C -2.7545 -1.1738 -3.7398
H 0.1342 -1.6406 1.3558
H 2.4369 0.2170 -2.1269
H 4.5584 0.3168 1.4944
C -0.4519 -1.2991 0.5038
N -0.1915 0.8196 2.7771
C 3.8705 0.4499 -0.5781
C -0.4688 2.1732 0.9102
C 0.2946 2.9889 1.7008
S 0.6267 2.1891 3.1585
H -2.9959 -1.0474 -4.7818
C 0.4668 -0.7573 -0.5523
C 1.8181 -0.3594 -0.2106
F -3.3660 0.1139 2.2826

Harmonic vibrations (cm^-1): 19, 31, 41, 53, 63, 73, 78, 90, 98, 125, 137, 171, 213, 240, 299, 314, 348, 355, 367, 424, 479, 483, 490, 548, 558, 588, 625, 637, 643, 691, 692, 703, 721, 740, 762, 787, 823, 854, 854, 860, 886, 896, 897, 915, 933, 954, 975, 1008, 1044, 1054, 1064, 1081, 1094, 1096, 1119, 1130, 1152, 1158, 1198, 1215, 1234, 1286, 1290, 1314, 1334, 1348, 1376, 1388, 1395, 1424, 1427, 1460, 1467, 1470, 1492, 1498, 1540, 1602, 1644, 1696, 3076, 3089, 3119, 3137, 3176, 3216, 3227, 3251, 3252, 3262, 3277, 3279, 3672
Zero-point energy: 650 kJ/mol
Entropy at 298.15 K (vibrations below 60 cm^-1 counted as 60): 599.0 J/(mol K)
Rotational constants (GHz): 0.333, 0.292, 0.186